**Isomers, calculated (gas phase, 298.15 K)**

C9H14BN5O4 (±1.2 kJ/mol):

isomer: enthalpy above the lowest of these (kJ/mol)
N#C[C@H]1C[C@H](B(O)O)OC[C@H]1N[C@H](O)c1cn[nH]n1: 20
N#C[C@H]1C[C@H](B(O)O)OC[C@H]1N[C@@H](O)c1cn[nH]n1: 8
N#C[C@H]1C[C@H](B(O)O)OC[C@@H]1N[C@@H](O)c1cn[nH]n1: 31
N#C[C@H]1C[C@H](B(O)O)OC[C@@H]1N[C@H](O)c1cn[nH]n1: 0

C11H11N5O5S2 (±1.4 kJ/mol):

CC/C=C\c1scc(S(=O)(=O)Nc2nnon2)c1/C=C\[N+](=O)[O-]: 16
CC/C=C\c1scc(S(=O)(=O)Nc2nnon2)c1/C=C/[N+](=O)[O-]: 7
CC/C=C/c1scc(S(=O)(=O)Nc2nnon2)c1/C=C\[N+](=O)[O-]: 10
CC/C=C/c1scc(S(=O)(=O)Nc2nnon2)c1/C=C/[N+](=O)[O-]: 0

C11H19NO2 (±1 kJ/mol):

CCO[C@]1(C)C[C@H]2CC[C@H]2[C@H]1C(N)=O: 1
CCO[C@]1(C)C[C@@H]2CC[C@H]2[C@H]1C(N)=O: 88
CCO[C@]1(C)C[C@H]2CC[C@@H]2[C@@H]1C(N)=O: 90
CCO[C@]1(C)C[C@H]2CC[C@H]2[C@@H]1C(N)=O: 0

C13H19N5O5S (±4 kJ/mol):

CS(=O)(=O)[C@]1([C@H](CCO)Nc2nccc3onnc23)CNCOC1: 0
O=C(O[C@H]1C[C@H]2S[C@H]3CCO[C@H]3C[C@@H]2NCN1)[C@@H](O)c1nnno1: 4
COc1c(OCCSc2cnon2)cc(NN)c(NO)c1CCO: 369
CO[C@H]1[C@H](/C=N/O)N[C@@](C=O)(NC(=O)c2cnns2)CC[C@@H]1OC: 129